Conformers of C1CC[C@H]2CCCCC[C@@H]2CC1, calculated (isolated molecules, atoms numbered as in the SMILES, hydrogens last, machine-learned potential, ±0.1 kcal/mol):

conformer: shape | relative energy (kcal/mol)
1: differs in other angles | 0.00
2: differs in other angles | 0.80
3: differs in other angles | 1.07
4: differs in other angles | 2.40
5: differs in other angles | 3.17